Bond dissociation enthalpies (calculated, isolated molecules, 298.15 K, ±0.02 eV)

**CC(C)CS(=O)(=O)NC[N+](=O)[O-]**

bond: radicals formed; bond dissociation enthalpy (eV)
C-N: [CH2]NS(=O)(=O)CC(C)C + O=[N+][O-]; 2.469
N-S: CC(C)C[S](=O)=O + [NH]C[N+](=O)[O-]; 3.155
C-S: [CH2]C(C)C + O=[N+]([O-])CN[S](=O)=O; 3.308
C-C: methyl radical ([CH3]) + C[CH]CS(=O)(=O)NC[N+](=O)[O-]; 3.780
C-N: CC(C)CS([NH])(=O)=O + [CH2][N+](=O)[O-]; 3.865
C-H: CC(C)CS(=O)(=O)N[CH][N+](=O)[O-] + hydrogen atom ([H]); 3.911
C-C: isopropyl radical (C[CH]C) + [CH2]S(=O)(=O)NC[N+](=O)[O-]; 3.929
C-H: C[C](C)CS(=O)(=O)NC[N+](=O)[O-] + hydrogen atom ([H]); 4.107
C-H: CC(C)[CH]S(=O)(=O)NC[N+](=O)[O-] + hydrogen atom ([H]); 4.345
C-H: [CH2]C(C)CS(=O)(=O)NC[N+](=O)[O-] + hydrogen atom ([H]); 4.433
N-H: CC(C)CS(=O)(=O)[N]C[N+](=O)[O-] + hydrogen atom ([H]); 4.576

**CC(C)CS(=O)(=O)NCc1ccccc1**

C-S: [CH2]C(C)C + O=[S](=O)NCc1ccccc1; 3.278
N-S: CC(C)C[S](=O)=O + [NH]Cc1ccccc1; 3.279
C-N: CC(C)CS([NH])(=O)=O + benzyl radical ([CH2]c1ccccc1); 3.365
C-H: CC(C)CS(=O)(=O)N[CH]c1ccccc1 + hydrogen atom ([H]); 3.689
C-C: methyl radical ([CH3]) + C[CH]CS(=O)(=O)NCc1ccccc1; 3.781
C-C: isopropyl radical (C[CH]C) + [CH2]S(=O)(=O)NCc1ccccc1; 3.962
C-H: C[C](C)CS(=O)(=O)NCc1ccccc1 + hydrogen atom ([H]); 4.187
C-C: [CH2]NS(=O)(=O)CC(C)C + phenyl radical ([c]1ccccc1); 4.311
C-H: CC(C)[CH]S(=O)(=O)NCc1ccccc1 + hydrogen atom ([H]); 4.327
C-H: [CH2]C(C)CS(=O)(=O)NCc1ccccc1 + hydrogen atom ([H]); 4.422
N-H: CC(C)CS(=O)(=O)[N]Cc1ccccc1 + hydrogen atom ([H]); 4.428
C-H: CC(C)CS(=O)(=O)NCc1c[c]ccc1 + hydrogen atom ([H]); 4.888
C-H: CC(C)CS(=O)(=O)NCc1cc[c]cc1 + hydrogen atom ([H]); 4.899
C-H: CC(C)CS(=O)(=O)NCc1[c]cccc1 + hydrogen atom ([H]); 4.900

**CCCNS(=O)(=O)CBr**

C-Br: [CH2]S(=O)(=O)NCCC + bromine atom ([Br]); 3.001
C-S: CCCN[S](=O)=O + [CH2]Br; 3.041
N-S: CCC[NH] + O=[S](=O)CBr; 3.358
C-C: ethyl radical ([CH2]C) + [CH2]NS(=O)(=O)CBr; 3.691
C-C: methyl radical ([CH3]) + [CH2]CNS(=O)(=O)CBr; 3.948
C-N: [CH2]CC + [NH]S(=O)(=O)CBr; 3.964
C-H: CC[CH]NS(=O)(=O)CBr + hydrogen atom ([H]); 4.105
C-H: CCCNS(=O)(=O)[CH]Br + hydrogen atom ([H]); 4.287
C-H: C[CH]CNS(=O)(=O)CBr + hydrogen atom ([H]); 4.307
C-H: [CH2]CCNS(=O)(=O)CBr + hydrogen atom ([H]); 4.382
N-H: CCC[N]S(=O)(=O)CBr + hydrogen atom ([H]); 4.399

**CCCNS(=O)(=O)CC#N**

C-S: CCCN[S](=O)=O + [CH2]C#N; 2.729
N-S: CCC[NH] + N#CC[S](=O)=O; 3.396
C-C: ethyl radical ([CH2]C) + [CH2]NS(=O)(=O)CC#N; 3.708
C-C: methyl radical ([CH3]) + [CH2]CNS(=O)(=O)CC#N; 3.934
C-N: [CH2]CC + N#CCS([NH])(=O)=O; 3.997
C-H: CC[CH]NS(=O)(=O)CC#N + hydrogen atom ([H]); 4.115
C-H: CCCNS(=O)(=O)[CH]C#N + hydrogen atom ([H]); 4.151
C-H: C[CH]CNS(=O)(=O)CC#N + hydrogen atom ([H]); 4.312
C-H: [CH2]CCNS(=O)(=O)CC#N + hydrogen atom ([H]); 4.389
N-H: CCC[N]S(=O)(=O)CC#N + hydrogen atom ([H]); 4.416
C-C: [CH2]S(=O)(=O)NCCC + [C]#N; 5.135

**CCCNS(=O)(=O)CC(=O)OC**

C-S: CCCN[S](=O)=O + [CH2]C(=O)OC; 2.993
N-S: CCC[NH] + COC(=O)C[S](=O)=O; 3.373
C-C: ethyl radical ([CH2]C) + [CH2]NS(=O)(=O)CC(=O)OC; 3.683
C-C: methyl radical ([CH3]) + [CH2]CNS(=O)(=O)CC(=O)OC; 3.913
C-O: CCCNS(=O)(=O)CC([O])=O + methyl radical ([CH3]); 3.934
C-N: [CH2]CC + COC(=O)CS([NH])(=O)=O; 4.000
C-C: [CH2]S(=O)(=O)NCCC + CO[C]=O; 4.099
C-H: CC[CH]NS(=O)(=O)CC(=O)OC + hydrogen atom ([H]); 4.108
C-H: CCCNS(=O)(=O)[CH]C(=O)OC + hydrogen atom ([H]); 4.284
C-H: C[CH]CNS(=O)(=O)CC(=O)OC + hydrogen atom ([H]); 4.311
C-H: [CH2]OC(=O)CS(=O)(=O)NCCC + hydrogen atom ([H]); 4.350
C-H: [CH2]CCNS(=O)(=O)CC(=O)OC + hydrogen atom ([H]); 4.410
C-O: CCCNS(=O)(=O)C[C]=O + methoxy radical (C[O]); 4.429
N-H: CCC[N]S(=O)(=O)CC(=O)OC + hydrogen atom ([H]); 4.462

**CCCNS(=O)(=O)CC(C)(C)C**

N-S: CCC[NH] + CC(C)(C)C[S](=O)=O; 3.191
C-S: CCCN[S](=O)=O + [CH2]C(C)(C)C; 3.195
C-C: CCCNS(=O)(=O)C[C](C)C + methyl radical ([CH3]); 3.647
C-C: ethyl radical ([CH2]C) + [CH2]NS(=O)(=O)CC(C)(C)C; 3.668
C-C: [CH2]S(=O)(=O)NCCC + tert-butyl radical (C[C](C)C); 3.828
C-N: [CH2]CC + CC(C)(C)CS([NH])(=O)=O; 3.848
C-C: methyl radical ([CH3]) + [CH2]CNS(=O)(=O)CC(C)(C)C; 3.925
C-H: CC[CH]NS(=O)(=O)CC(C)(C)C + hydrogen atom ([H]); 4.103
N-H: CCC[N]S(=O)(=O)CC(C)(C)C + hydrogen atom ([H]); 4.305
C-H: CCCNS(=O)(=O)[CH]C(C)(C)C + hydrogen atom ([H]); 4.307
C-H: C[CH]CNS(=O)(=O)CC(C)(C)C + hydrogen atom ([H]); 4.316
C-H: [CH2]CCNS(=O)(=O)CC(C)(C)C + hydrogen atom ([H]); 4.407
C-H: [CH2]C(C)(C)CS(=O)(=O)NCCC + hydrogen atom ([H]); 4.461

**CCCNS(=O)(=O)CC(C)=O**

C-S: CCCN[S](=O)=O + [CH2]C(C)=O; 2.967
N-S: CCC[NH] + CC(=O)C[S](=O)=O; 3.366
C-C: ethyl radical ([CH2]C) + [CH2]NS(=O)(=O)CC(C)=O; 3.700
C-C: [CH2]S(=O)(=O)NCCC + acetyl radical (C[C]=O); 3.719
C-C: CCCNS(=O)(=O)C[C]=O + methyl radical ([CH3]); 3.804
C-C: methyl radical ([CH3]) + [CH2]CNS(=O)(=O)CC(C)=O; 3.922
C-N: [CH2]CC + CC(=O)CS([NH])(=O)=O; 4.003
C-H: CC[CH]NS(=O)(=O)CC(C)=O + hydrogen atom ([H]); 4.110
C-H: [CH2]C(=O)CS(=O)(=O)NCCC + hydrogen atom ([H]); 4.179
C-H: C[CH]CNS(=O)(=O)CC(C)=O + hydrogen atom ([H]); 4.308
C-H: CCCNS(=O)(=O)[CH]C(C)=O + hydrogen atom ([H]); 4.320
C-H: [CH2]CCNS(=O)(=O)CC(C)=O + hydrogen atom ([H]); 4.426
N-H: CCC[N]S(=O)(=O)CC(C)=O + hydrogen atom ([H]); 4.529

**CCCNS(=O)(=O)CC(C)C**

N-S: CCC[NH] + CC(C)C[S](=O)=O; 3.190
C-S: CCCN[S](=O)=O + [CH2]C(C)C; 3.221
C-C: ethyl radical ([CH2]C) + [CH2]NS(=O)(=O)CC(C)C; 3.666
C-C: C[CH]CS(=O)(=O)NCCC + methyl radical ([CH3]); 3.751
C-N: [CH2]CC + CC(C)CS([NH])(=O)=O; 3.840
C-C: [CH2]S(=O)(=O)NCCC + isopropyl radical (C[CH]C); 3.915
C-C: methyl radical ([CH3]) + [CH2]CNS(=O)(=O)CC(C)C; 3.922
C-H: CCCNS(=O)(=O)C[C](C)C + hydrogen atom ([H]); 4.104
C-H: CC[CH]NS(=O)(=O)CC(C)C + hydrogen atom ([H]); 4.107
C-H: C[CH]CNS(=O)(=O)CC(C)C + hydrogen atom ([H]); 4.299
N-H: CCC[N]S(=O)(=O)CC(C)C + hydrogen atom ([H]); 4.311
C-H: CCCNS(=O)(=O)[CH]C(C)C + hydrogen atom ([H]); 4.320
C-H: [CH2]CCNS(=O)(=O)CC(C)C + hydrogen atom ([H]); 4.382
C-H: [CH2]C(C)CS(=O)(=O)NCCC + hydrogen atom ([H]); 4.425